Isomers (computed, isolated molecules, 298.15 K):

**C10H9F3O2 (±0.7 kcal/mol)**

| isomer | relative enthalpy (kcal/mol) |
| --- | --- |
| O=C(COc1ccccc1)CC(F)(F)F | 0.0 |
| FC(F)(F)O/C=C/OCc1ccccc1 | 17.1 |
| C=CO[C@@H](/C=C/C(F)(F)F)c1ccco1 | 40.6 |

**C8H11BrN2O2S (±0.2 kcal/mol)**

| isomer | relative enthalpy (kcal/mol) |
| --- | --- |
| CCc1c[nH]c(/C=C\Br)c1S(N)(=O)=O | 0.0 |
| CCc1c[nH]c(/C=C/Br)c1S(N)(=O)=O | 2.5 |

**C12H12N2O3 (±0.7 kcal/mol)**

| isomer | relative enthalpy (kcal/mol) |
| --- | --- |
| COC(=O)c1ccc2c(NC(C)=O)c[nH]c2c1 | 0.0 |
| CC(=O)Nc1ccc2c(OC(C)=O)c[nH]c2c1 | 2.8 |
| CC(=O)Nc1ccc2cc(NC(C)=O)oc2c1 | 2.9 |
| COC(=O)c1ccccc1[C@@H](C)c1ncno1 | 41.0 |
| CC(C)c1cc(-c2ccc([N+](=O)[O-])cc2)no1 | 106.4 |
| CC(C)c1cc(-c2ccc([N+](=O)[O-])cc2)on1 | 106.6 |

**C9H13NO (±0.5 kcal/mol)**

| isomer | relative enthalpy (kcal/mol) |
| --- | --- |
| CCCOc1cccc(N)c1 | 0.0 |
| C#CN1CC[C@@H](CC)CC1=O | 32.6 |
| C#CCCN(C=O)CCC=C | 49.4 |
| C#CCCN(C)/C=C/C(C)=O | 51.9 |
| C#CCCN(C=O)CC1CC1 | 55.3 |

**C8H8N6O (±0.7 kcal/mol)**

| isomer | relative enthalpy (kcal/mol) |
| --- | --- |
| O=C(Nc1ccccn1)Nc1nc[nH]n1 | 0.0 |
| O=C(NCc1ccncc1)c1nn[nH]n1 | 41.8 |

**C11H11N3 (±0.6 kcal/mol)**

| isomer | relative enthalpy (kcal/mol) |
| --- | --- |
| c1ncc2c3c(cnc2n1)CCCC3 | 0.0 |
| c1ncc2ccc3c(c2n1)CNCC3 | 4.5 |